Geometry, calculated (gas phase, Å, at the energy minimum):

N#CC[C@@H]1O[C@@H]1c1ccc(N)cc1, C10H10N2O

23
C10H10N2O
H 0.407 1.864 -0.899
H -2.062 1.465 -2.702
C -0.231 -1.474 -0.157
H 2.121 -1.487 3.595
C 0.563 -0.068 2.095
H 0.870 0.485 2.973
C 0.728 -2.009 0.689
H 1.169 -2.972 0.464
C 0.666 1.410 -2.924
C 1.138 -1.311 1.828
N 1.250 0.910 -3.787
C -1.489 1.406 -1.784
C -0.800 -0.228 0.105
H 2.248 -2.820 2.608
H -0.840 1.427 1.459
C -0.395 0.466 1.242
H -0.535 -2.029 -1.035
C -0.112 2.018 -1.844
C -1.807 0.332 -0.832
H -0.186 3.090 -2.024
O -2.235 1.681 -0.604
H -2.614 -0.336 -1.112
N 2.146 -1.820 2.646

Rotational constants (GHz): 1.337, 0.501, 0.428

N#CC[C@@H]1O[C@H]1c1ccc(N)cc1, C10H10N2O

23
C10H10N2O
C 0.556 -0.036 -0.034
H -0.143 0.218 4.041
H 0.038 -1.973 -2.772
H 1.268 2.122 -2.558
C 0.278 -1.094 -2.187
C -0.668 -0.636 2.158
H 0.150 -0.539 -4.705
C 0.480 -0.070 1.444
H 1.192 2.012 -0.102
C 0.238 -1.153 -0.803
H -1.480 -1.043 1.564
H -0.025 -2.079 -0.309
O 0.551 -1.361 2.076
H 1.046 0.699 1.960
H -1.390 -1.021 4.138
C 0.971 1.204 -2.068
C 0.637 0.089 -2.838
C -1.030 -0.178 3.549
C -2.067 0.853 3.517
N -2.889 1.664 3.467
C 0.931 1.137 -0.683
N 0.730 0.132 -4.229
H 0.625 1.051 -4.624

Rotational constants (GHz): 1.863, 0.364, 0.336

CS(=O)(=O)c1cnnc(C#COC(F)(F)F)c1C(=O)O, C9H5F3N2O5S

25
C9H5F3N2O5S
H 0.400 3.147 3.273
H -0.659 -2.085 1.614
H 0.324 3.696 1.574
C 0.421 -0.006 -1.531
C 0.502 0.284 -0.159
C 0.272 2.837 2.237
H 2.816 2.693 -0.571
N 1.982 1.598 -2.096
F -3.366 -4.481 -2.285
N 1.138 0.644 -2.459
C -2.505 -3.666 -1.731
C -0.470 -1.016 -2.005
C -1.248 -1.872 -2.325
C 1.368 1.297 0.199
O -0.048 -1.702 0.970
C -0.383 -0.422 0.825
F -3.081 -3.015 -0.735
S 1.633 1.774 1.896
F -1.486 -4.351 -1.247
O -2.094 -2.795 -2.722
O -1.305 0.119 1.375
O 2.837 2.545 1.919
H -0.648 2.274 2.109
C 2.100 1.919 -0.808
O 1.502 0.585 2.682

Rotational constants (GHz): 0.701, 0.161, 0.141

O=C1C=CC=C[C@@H]1c1ccncc1, C11H9NO

22
C11H9NO
C 0.638 -1.275 1.164
C -0.538 -1.517 2.007
C 0.883 0.161 0.690
H 1.962 0.317 0.745
O 1.391 -2.168 0.828
H -2.025 -0.684 3.243
C 0.173 1.208 1.492
H 1.727 -0.207 -3.891
H 0.451 2.239 1.316
C 1.423 -0.037 -1.773
H -0.805 -2.548 2.192
C -0.797 0.897 2.362
H 2.451 -0.255 -1.524
C 1.012 -0.018 -3.101
H -2.147 0.651 -2.850
H -1.593 0.673 -0.437
C -1.191 -0.488 2.582
C -1.132 0.460 -2.524
H -1.308 1.674 2.913
C -0.823 0.472 -1.169
N -0.241 0.225 -3.490
C 0.488 0.220 -0.776

Rotational constants (GHz): 1.606, 0.601, 0.523

C#CCC(C)(C)CN, C7H13N

21
C7H13N
C -1.030 0.260 1.806
H 1.715 1.811 0.385
H 0.218 2.009 -1.673
C -1.138 -0.254 2.891
H 0.520 -1.621 0.579
H 1.130 0.634 -2.299
N -1.030 -1.688 -0.893
H 1.653 0.358 1.388
H 2.473 0.321 -0.178
H -0.636 0.565 -2.246
H -1.689 -1.742 -0.127
H -0.940 -2.627 -1.255
H 1.035 -1.535 -1.103
C 0.316 0.318 -0.321
C -0.890 0.851 0.476
C 0.263 -1.210 -0.403
C 1.616 0.725 0.363
H -0.795 1.934 0.574
C 0.250 0.920 -1.721
H -1.241 -0.690 3.854
H -1.800 0.661 -0.095

Rotational constants (GHz): 2.538, 1.657, 1.319